Bond lengths and angles (calculated, gas phase, atoms numbered as in the SMILES, hydrogens last)

**COCOC(=O)OCCCl**

{"bond": "C1-O2", "length_angstrom": 1.420}
{"bond": "O2-C3", "length_angstrom": 1.376}
{"bond": "C3-O4", "length_angstrom": 1.435}
{"bond": "O4-C5", "length_angstrom": 1.337}
{"bond": "C5=O6", "length_angstrom": 1.200}
{"bond": "C5-O7", "length_angstrom": 1.335}
{"bond": "O7-C8", "length_angstrom": 1.435}
{"bond": "C8-C9", "length_angstrom": 1.512}
{"bond": "C9-Cl10", "length_angstrom": 1.780}
{"bond": "C1-H11", "length_angstrom": 1.085}
{"bond": "C1-H12", "length_angstrom": 1.093}
{"bond": "C1-H13", "length_angstrom": 1.090}
{"bond": "C3-H14", "length_angstrom": 1.084}
{"bond": "C3-H15", "length_angstrom": 1.090}
{"bond": "C8-H16", "length_angstrom": 1.087}
{"bond": "C8-H17", "length_angstrom": 1.085}
{"bond": "C9-H18", "length_angstrom": 1.085}
{"bond": "C9-H19", "length_angstrom": 1.086}

{"angle": "C1-O2-C3", "value_degrees": 112.9}
{"angle": "O2-C3-O4", "value_degrees": 111.4}
{"angle": "C3-O4-C5", "value_degrees": 114.9}
{"angle": "O4-C5-O6", "value_degrees": 126.6}
{"angle": "O4-C5-O7", "value_degrees": 107.4}
{"angle": "O6-C5-O7", "value_degrees": 125.9}
{"angle": "C5-O7-C8", "value_degrees": 114.7}
{"angle": "O7-C8-C9", "value_degrees": 110.0}
{"angle": "C8-C9-Cl10", "value_degrees": 108.6}

**COCOC(=O)OCF**

{"bond": "C1-O2", "length_angstrom": 1.421}
{"bond": "O2-C3", "length_angstrom": 1.372}
{"bond": "C3-O4", "length_angstrom": 1.444}
{"bond": "O4-C5", "length_angstrom": 1.328}
{"bond": "C5=O6", "length_angstrom": 1.199}
{"bond": "C5-O7", "length_angstrom": 1.349}
{"bond": "O7-C8", "length_angstrom": 1.399}
{"bond": "C8-F9", "length_angstrom": 1.364}
{"bond": "C1-H10", "length_angstrom": 1.085}
{"bond": "C1-H11", "length_angstrom": 1.091}
{"bond": "C1-H12", "length_angstrom": 1.090}
{"bond": "C3-H13", "length_angstrom": 1.083}
{"bond": "C3-H14", "length_angstrom": 1.090}
{"bond": "C8-H15", "length_angstrom": 1.084}
{"bond": "C8-H16", "length_angstrom": 1.085}

{"angle": "C1-O2-C3", "value_degrees": 114.0}
{"angle": "O2-C3-O4", "value_degrees": 111.6}
{"angle": "C3-O4-C5", "value_degrees": 116.4}
{"angle": "O4-C5-O6", "value_degrees": 127.6}
{"angle": "O4-C5-O7", "value_degrees": 107.0}
{"angle": "O6-C5-O7", "value_degrees": 125.4}
{"angle": "C5-O7-C8", "value_degrees": 114.8}
{"angle": "O7-C8-F9", "value_degrees": 109.2}

**COCOC(=O)OC[S@](C)=O**

{"bond": "C1-O2", "length_angstrom": 1.421}
{"bond": "O2-C3", "length_angstrom": 1.373}
{"bond": "C3-O4", "length_angstrom": 1.438}
{"bond": "O4-C5", "length_angstrom": 1.332}
{"bond": "C5=O6", "length_angstrom": 1.199}
{"bond": "C5-O7", "length_angstrom": 1.343}
{"bond": "O7-C8", "length_angstrom": 1.416}
{"bond": "C8-S9", "length_angstrom": 1.822}
{"bond": "S9-C10", "length_angstrom": 1.799}
{"bond": "S9=O11", "length_angstrom": 1.478}
{"bond": "C1-H12", "length_angstrom": 1.093}
{"bond": "C1-H13", "length_angstrom": 1.084}
{"bond": "C1-H14", "length_angstrom": 1.089}
{"bond": "C3-H15", "length_angstrom": 1.084}
{"bond": "C3-H16", "length_angstrom": 1.090}
{"bond": "C8-H17", "length_angstrom": 1.088}
{"bond": "C8-H18", "length_angstrom": 1.087}
{"bond": "C10-H19", "length_angstrom": 1.087}
{"bond": "C10-H20", "length_angstrom": 1.089}
{"bond": "C10-H21", "length_angstrom": 1.088}

{"angle": "C1-O2-C3", "value_degrees": 113.1}
{"angle": "O2-C3-O4", "value_degrees": 111.6}
{"angle": "C3-O4-C5", "value_degrees": 114.9}
{"angle": "O4-C5-O6", "value_degrees": 127.2}
{"angle": "O4-C5-O7", "value_degrees": 107.3}
{"angle": "O6-C5-O7", "value_degrees": 125.4}
{"angle": "C5-O7-C8", "value_degrees": 114.1}
{"angle": "O7-C8-S9", "value_degrees": 109.9}
{"angle": "C8-S9-C10", "value_degrees": 93.4}
{"angle": "C8-S9-O11", "value_degrees": 106.6}
{"angle": "C10-S9-O11", "value_degrees": 107.1}

**COCOC(=O)OCc1ccc(N)cc1**

{"bond": "C1-O2", "length_angstrom": 1.420}
{"bond": "O2-C3", "length_angstrom": 1.376}
{"bond": "C3-O4", "length_angstrom": 1.436}
{"bond": "O4-C5", "length_angstrom": 1.337}
{"bond": "C5=O6", "length_angstrom": 1.205}
{"bond": "C5-O7", "length_angstrom": 1.328}
{"bond": "O7-C8", "length_angstrom": 1.449}
{"bond": "C8-C9", "length_angstrom": 1.495}
{"bond": "C9:C10", "length_angstrom": 1.395}
{"bond": "C10:C11", "length_angstrom": 1.386}
{"bond": "C11:C12", "length_angstrom": 1.397}
{"bond": "C12-N13", "length_angstrom": 1.395}
{"bond": "C12:C14", "length_angstrom": 1.396}
{"bond": "C14:C15", "length_angstrom": 1.388}
{"bond": "C15:C9", "length_angstrom": 1.393}
{"bond": "C1-H16", "length_angstrom": 1.090}
{"bond": "C1-H17", "length_angstrom": 1.091}
{"bond": "C1-H18", "length_angstrom": 1.085}
{"bond": "C3-H19", "length_angstrom": 1.084}
{"bond": "C3-H20", "length_angstrom": 1.090}
{"bond": "C8-H21", "length_angstrom": 1.087}
{"bond": "C8-H22", "length_angstrom": 1.086}
{"bond": "C10-H23", "length_angstrom": 1.082}
{"bond": "C11-H24", "length_angstrom": 1.082}
{"bond": "N13-H25", "length_angstrom": 1.006}
{"bond": "N13-H26", "length_angstrom": 1.006}
{"bond": "C14-H27", "length_angstrom": 1.082}
{"bond": "C15-H28", "length_angstrom": 1.081}

{"angle": "C1-O2-C3", "value_degrees": 113.8}
{"angle": "O2-C3-O4", "value_degrees": 111.7}
{"angle": "C3-O4-C5", "value_degrees": 116.6}
{"angle": "O4-C5-O6", "value_degrees": 126.3}
{"angle": "O4-C5-O7", "value_degrees": 107.5}
{"angle": "O6-C5-O7", "value_degrees": 126.2}
{"angle": "C5-O7-C8", "value_degrees": 114.9}
{"angle": "O7-C8-C9", "value_degrees": 111.8}
{"angle": "C8-C9-C10", "value_degrees": 120.3}
{"angle": "C8-C9-C15", "value_degrees": 121.3}
{"angle": "C10-C9-C15", "value_degrees": 118.4}
{"angle": "C9-C10-C11", "value_degrees": 121.1}
{"angle": "C10-C11-C12", "value_degrees": 120.3}
{"angle": "C11-C12-N13", "value_degrees": 120.5}

**COCOC(=O)OCc1ccc(OC)cc1**

{"bond": "C1-O2", "length_angstrom": 1.421}
{"bond": "O2-C3", "length_angstrom": 1.376}
{"bond": "C3-O4", "length_angstrom": 1.437}
{"bond": "O4-C5", "length_angstrom": 1.336}
{"bond": "C5=O6", "length_angstrom": 1.205}
{"bond": "C5-O7", "length_angstrom": 1.329}
{"bond": "O7-C8", "length_angstrom": 1.449}
{"bond": "C8-C9", "length_angstrom": 1.497}
{"bond": "C9:C10", "length_angstrom": 1.389}
{"bond": "C10:C11", "length_angstrom": 1.393}
{"bond": "C11:C12", "length_angstrom": 1.392}
{"bond": "C12-O13", "length_angstrom": 1.358}
{"bond": "O13-C14", "length_angstrom": 1.415}
{"bond": "C12:C15", "length_angstrom": 1.397}
{"bond": "C15:C16", "length_angstrom": 1.383}
{"bond": "C16:C9", "length_angstrom": 1.399}
{"bond": "C1-H17", "length_angstrom": 1.091}
{"bond": "C1-H18", "length_angstrom": 1.091}
{"bond": "C1-H19", "length_angstrom": 1.085}
{"bond": "C3-H20", "length_angstrom": 1.084}
{"bond": "C3-H21", "length_angstrom": 1.090}
{"bond": "C8-H22", "length_angstrom": 1.087}
{"bond": "C8-H23", "length_angstrom": 1.086}
{"bond": "C10-H24", "length_angstrom": 1.083}
{"bond": "C11-H25", "length_angstrom": 1.079}
{"bond": "C14-H26", "length_angstrom": 1.091}
{"bond": "C14-H27", "length_angstrom": 1.084}
{"bond": "C14-H28", "length_angstrom": 1.091}
{"bond": "C15-H29", "length_angstrom": 1.080}
{"bond": "C16-H30", "length_angstrom": 1.081}

{"angle": "C1-O2-C3", "value_degrees": 113.9}
{"angle": "O2-C3-O4", "value_degrees": 111.6}
{"angle": "C3-O4-C5", "value_degrees": 116.3}
{"angle": "O4-C5-O6", "value_degrees": 126.3}
{"angle": "O4-C5-O7", "value_degrees": 107.7}
{"angle": "O6-C5-O7", "value_degrees": 126.1}
{"angle": "C5-O7-C8", "value_degrees": 114.8}
{"angle": "O7-C8-C9", "value_degrees": 111.3}
{"angle": "C8-C9-C10", "value_degrees": 120.2}
{"angle": "C8-C9-C16", "value_degrees": 121.3}
{"angle": "C10-C9-C16", "value_degrees": 118.5}
{"angle": "C9-C10-C11", "value_degrees": 121.5}
{"angle": "C10-C11-C12", "value_degrees": 119.2}
{"angle": "C11-C12-O13", "value_degrees": 124.4}